**Calculated proton affinities of FC(F)(F)n1ccnc1 (gas phase, 298.15 K, ±0.5 kcal/mol)**

ion formed,atom,proton affinity (kcal/mol)
FC(F)(F)n1cc[nH+]c1,N,216.0